Calculated conformers (gas phase, atoms numbered as in the SMILES, hydrogens last, ±0.1 kcal/mol)

CC(C)[C@]1(NN)C[C@@H]2C[C@H]3CCC[C@H]3O[C@H]2CS1

| conformer | shape | relative energy (kcal/mol) |
| --- | --- | --- |
| 1 | C1-C2-C4-N5 48°; C2-C4-N5-N6 50°; C4-N5-N6-H27 81°; C2 on C4 equatorial; N5 on C4 axial; C9 on C8 equatorial; O15 on C16 equatorial; C7 on C8 equatorial; C11 on C10 axial; C13 on C14 equatorial; C17 on C16 equatorial | 0.00 |
| 2 | C1-C2-C4-N5 -46°; C2-C4-N5-N6 -56°; C4-N5-N6-H27 -86°; C2 on C4 equatorial; N5 on C4 axial; C9 on C8 equatorial; O15 on C16 equatorial; C7 on C8 equatorial; C11 on C10 axial; C13 on C14 equatorial; C17 on C16 equatorial | 0.40 |
| 3 | C1-C2-C4-N5 -47°; C2-C4-N5-N6 87°; C4-N5-N6-H27 -92°; C2 on C4 equatorial; N5 on C4 axial; C9 on C8 equatorial; O15 on C16 equatorial; C7 on C8 equatorial; C11 on C10 axial; C13 on C14 equatorial; C17 on C16 equatorial | 0.87 |
| 4 | C1-C2-C4-N5 42°; C2-C4-N5-N6 63°; C4-N5-N6-H27 -169°; C2 on C4 equatorial; N5 on C4 axial; C9 on C8 equatorial; O15 on C16 equatorial; C7 on C8 equatorial; C11 on C10 axial; C13 on C14 equatorial; C17 on C16 equatorial | 1.32 |
| 5 | C1-C2-C4-N5 176°; C2-C4-N5-N6 -79°; C4-N5-N6-H27 -90°; C2 on C4 equatorial; N5 on C4 axial; C9 on C8 equatorial; O15 on C16 equatorial; C7 on C8 equatorial; C11 on C10 axial; C13 on C14 equatorial; C17 on C16 equatorial | 2.54 |

c1ccc(Cc2ccc(Cc3ccccc3)c3c2CCC3)cc1

| conformer | shape | relative energy (kcal/mol) |
| --- | --- | --- |
| 1 | C3-C4-C5-C6 139°; C4-C5-C6-C7 115°; C8-C9-C10-C11 -114°; C9-C10-C11-C12 -136° | 0.00 |
| 2 | C3-C4-C5-C6 133°; C4-C5-C6-C7 116°; C8-C9-C10-C11 -116°; C9-C10-C11-C12 -134° | 0.01 |
| 3 | C3-C4-C5-C6 -143°; C4-C5-C6-C7 -112°; C8-C9-C10-C11 -113°; C9-C10-C11-C12 44° | 0.16 |
| 4 | C3-C4-C5-C6 -137°; C4-C5-C6-C7 -120°; C8-C9-C10-C11 -112°; C9-C10-C11-C12 -145° | 0.19 |
| 5 | C3-C4-C5-C6 -138°; C4-C5-C6-C7 -107°; C8-C9-C10-C11 -117°; C9-C10-C11-C12 -136° | 0.20 |

N=C(COc1ccccc1)c1ccc(N)cc1

| conformer | shape | relative energy (kcal/mol) |
| --- | --- | --- |
| 1 | N1-C2-C3-O4 5°; C2-C3-O4-C5 84°; C3-O4-C5-C6 169°; N1-C2-C11-C12 -4°; C13-C14-N15-H28 -158° | 0.00 |
| 2 | N1-C2-C3-O4 -4°; C2-C3-O4-C5 -84°; C3-O4-C5-C6 -169°; N1-C2-C11-C12 0°; C13-C14-N15-H28 158° | 0.01 |
| 3 | N1-C2-C3-O4 0°; C2-C3-O4-C5 180°; C3-O4-C5-C6 -180°; N1-C2-C11-C12 178°; C13-C14-N15-H28 -25° | 0.05 |
| 4 | N1-C2-C3-O4 142°; C2-C3-O4-C5 -65°; C3-O4-C5-C6 -8°; N1-C2-C11-C12 -29°; C13-C14-N15-H28 -25° | 0.99 |

C[C@](CC(N)=O)(C[Si](C)(C)CS(C)(=O)=O)c1nnns1

| conformer | shape | relative energy (kcal/mol) |
| --- | --- | --- |
| 1 | C1-C2-C3-C4 -156°; C2-C3-C4-N5 -76°; C3-C4-N5-H26 168°; C1-C2-C7-Si8 -161°; C2-C7-Si8-C9 146°; hydrogen bond N5-H···O14 2.10 Å; hydrogen bond N5-H···N17 2.11 Å | 0.00 |
| 2 | C1-C2-C3-C4 -172°; C2-C3-C4-N5 -101°; C3-C4-N5-H26 23°; C1-C2-C7-Si8 -165°; C2-C7-Si8-C9 13°; hydrogen bond N5-H···N17 2.20 Å | 1.19 |
| 3 | C1-C2-C3-C4 175°; C2-C3-C4-N5 -106°; C3-C4-N5-H26 20°; C1-C2-C7-Si8 63°; C2-C7-Si8-C9 -41° | 1.41 |
| 4 | C1-C2-C3-C4 44°; C2-C3-C4-N5 87°; C3-C4-N5-H26 -5°; C1-C2-C7-Si8 180°; C2-C7-Si8-C9 -62°; hydrogen bond N5-H···N17 2.23 Å | 1.60 |
| 5 | C1-C2-C3-C4 66°; C2-C3-C4-N5 -179°; C3-C4-N5-H26 -11°; C1-C2-C7-Si8 -172°; C2-C7-Si8-C9 -45° | 1.60 |

BrCSCBr

| conformer | shape | relative energy (kcal/mol) |
| --- | --- | --- |
| 1 | Br1-C2-S3-C4 65°; C2-S3-C4-Br5 65° | 0.00 |
| 2 | Br1-C2-S3-C4 82°; C2-S3-C4-Br5 -84° | 3.24 |
| 3 | Br1-C2-S3-C4 176°; C2-S3-C4-Br5 67° | 3.27 |
| 4 | Br1-C2-S3-C4 180°; C2-S3-C4-Br5 -179° | 6.39 |

CN(C)/C=C/[C@H](O)CC(=O)O

| conformer | shape | relative energy (kcal/mol) |
| --- | --- | --- |
| 1 | C1-N2-C4-C5 -146°; C4-C5-C6-O7 -122°; C5-C6-O7-H21 180°; C5-C6-C8-C9 -180°; C6-C8-C9-O10 -12°; hydrogen bond O7-H···O10 2.07 Å | 0.00 |
| 2 | C1-N2-C4-C5 150°; C4-C5-C6-O7 -110°; C5-C6-O7-H21 40°; C5-C6-C8-C9 55°; C6-C8-C9-O10 -135°; hydrogen bond O11-H···O7 1.81 Å | 0.50 |
| 3 | C1-N2-C4-C5 148°; C4-C5-C6-O7 -121°; C5-C6-O7-H21 46°; C5-C6-C8-C9 -71°; C6-C8-C9-O10 -27° | 0.68 |
| 4 | C1-N2-C4-C5 9°; C4-C5-C6-O7 -111°; C5-C6-O7-H21 53°; C5-C6-C8-C9 -174°; C6-C8-C9-O10 141°; hydrogen bond O11-H···O7 1.79 Å | 1.03 |